# Calculated geometry (gas phase, Å, at the energy minimum)

16
C4H6FNO3S
C 0.6886 0.4683 0.4273
C 1.1069 1.1274 -0.8483
H -0.1902 -0.1073 -2.0732
O -0.6551 0.6105 0.5764
H 0.5186 2.0318 -0.9999
H -2.2651 0.3385 1.7401
F 1.2013 0.8273 -3.1847
H -0.6944 -0.0796 2.5294
O -1.9656 -2.2013 2.1362
O -1.1571 -1.9064 0.1386
C 0.8579 0.1783 -2.0123
C -1.2719 -0.0744 1.6103
H 1.4755 -0.7138 -1.9237
N -1.4721 -1.5300 1.2490
S 1.6598 -0.3446 1.4357
H 2.1629 1.3752 -0.8010
SMILES: O=[N+]([O-])COC(=S)CCF